Reaction enthalpies from bond strengths, calculated (gas phase, 298.15 K, bond dissociation enthalpies in kcal/mol, ±0.5 kcal/mol)

OCCC1CCSCC1 + C (methane) -> CC1CCSCC1 + CCO (ethanol)
Broken: C-C in OCCC1CCSCC1 88.6, C-H in C (methane) 104.7
Formed: C-C in CC1CCSCC1 89.4, C-H in CCO (ethanol) 101.9
ΔH = 193.3 - 191.3 = 2.0 kcal/mol